## Computed conformers of NS(=O)(=O)/C=C/c1ccnc(C(F)(F)F)n1 (isolated molecules, atoms numbered as in the SMILES, hydrogens last, machine-learned potential, ±0.4 kJ/mol)

conformer	shape	relative energy (kJ/mol)
1	H17-N1-S2-O3 127°; N1-S2-C5-C6 -121°; C5-C6-C7-C8 179°; N10-C11-C12-F13 36°	0.00
2	H17-N1-S2-O3 180°; N1-S2-C5-C6 117°; C5-C6-C7-C8 -176°; N10-C11-C12-F13 69°	1.77
3	H17-N1-S2-O3 176°; N1-S2-C5-C6 -118°; C5-C6-C7-C8 176°; N10-C11-C12-F13 78°	1.90
4	H17-N1-S2-O3 6°; N1-S2-C5-C6 118°; C5-C6-C7-C8 -15°; N10-C11-C12-F13 -175°	7.48
5	H17-N1-S2-O3 -131°; N1-S2-C5-C6 -1°; C5-C6-C7-C8 4°; N10-C11-C12-F13 85°	10.43